## Calculated geometry and vibrations (isolated molecules, Å, at the energy minimum)

### CC(C)(C)CC(=O)c1cccc(N)c1, C12H17NO

31
CC(C)(C)CC(=O)c1cccc(N)c1 C12H17NO
C -1.842 -0.886 1.502
H 3.478 2.603 0.190
C -3.077 -0.472 0.703
C -0.601 -0.116 1.038
C 2.892 1.984 -0.474
O -0.743 -1.002 -1.189
H -2.245 0.545 3.089
C 2.507 1.091 -2.686
H -1.203 -0.796 3.580
H 4.109 2.433 -2.182
C 3.252 1.886 -1.809
H 0.804 -0.223 -2.843
C 1.039 0.500 -0.852
N 2.828 1.043 -4.042
H -1.468 -2.699 0.363
H -2.492 -2.925 1.786
C 1.785 1.298 0.016
H 0.251 -0.393 1.668
H 3.797 1.212 -4.250
H -2.935 -1.057 3.362
H -2.982 -0.748 -0.344
H -0.755 0.954 1.208
C -1.622 -2.395 1.395
H 2.482 0.230 -4.522
H -3.232 0.608 0.765
C 1.403 0.401 -2.193
H -0.754 -2.700 1.983
C -0.163 -0.279 -0.403
H 1.518 1.388 1.058
H -3.964 -0.959 1.112
C -2.067 -0.526 2.971

Vibrational wavenumbers, cm⁻¹: 24, 46, 104, 127, 148, 211, 223, 227, 233, 260, 283, 294, 318, 338, 391, 402, 403, 422, 448, 494, 505, 546, 598, 645, 669, 698, 758, 790, 805, 888, 891, 905, 934, 947, 956, 963, 964, 986, 1013, 1044, 1063, 1065, 1097, 1137, 1184, 1188, 1191, 1256, 1295, 1311, 1323, 1340, 1354, 1388, 1399, 1400, 1426, 1452, 1484, 1493, 1494, 1499, 1510, 1517, 1530, 1531, 1637, 1650, 1670, 1741, 3011, 3020, 3025, 3030, 3052, 3091, 3094, 3096, 3103, 3140, 3142, 3173, 3187, 3195, 3217, 3569, 3673
Zero-point energy: 167.8 kcal/mol
Entropy at 298.15 K (vibrations below 60 cm^-1 counted as 60): 490.2 J/(mol K)
Rotational constants (GHz): 1.691, 0.322, 0.288

### O=C(O)[C@H](CCl)Nc1cccs1, C7H8ClNO2S

20
O=C(O)[C@H](CCl)Nc1cccs1 C7H8ClNO2S
H -0.963 -0.003 1.708
N 0.197 -0.985 0.280
H 1.683 -0.439 -2.071
O -1.903 -2.674 0.378
Cl -1.954 0.073 -1.827
H 0.067 -1.660 -0.461
H 3.635 2.434 0.546
H 3.592 1.373 -1.852
C 2.986 1.651 0.193
C -2.071 -1.566 0.804
C -1.624 0.679 -0.184
O -3.202 -1.160 1.409
C 1.910 0.104 -1.166
H -3.807 -1.912 1.396
C 1.215 -0.072 -0.003
H -0.889 1.473 -0.278
S 1.816 0.963 1.249
C 2.936 1.086 -1.045
H -2.554 1.070 0.216
C -1.071 -0.434 0.708

Vibrational wavenumbers, cm⁻¹: 26, 41, 63, 85, 99, 157, 209, 273, 320, 355, 419, 490, 542, 571, 580, 611, 626, 670, 694, 709, 724, 763, 778, 822, 858, 880, 907, 947, 1032, 1059, 1101, 1140, 1176, 1215, 1252, 1267, 1275, 1310, 1342, 1376, 1414, 1476, 1490, 1511, 1596, 1834, 3044, 3098, 3166, 3212, 3226, 3260, 3559, 3772
Zero-point energy: 92.1 kcal/mol
Entropy at 298.15 K (vibrations below 60 cm^-1 counted as 60): 459.0 J/(mol K)
Rotational constants (GHz): 1.294, 0.444, 0.389

### CC(C)[C@H](O)/C=C/c1ccc(C#N)cc1, C13H15NO

30
CC(C)[C@H](O)/C=C/c1ccc(C#N)cc1 C13H15NO
H -3.027 0.602 -1.119
C 4.081 0.017 0.810
H -4.728 -1.050 -1.862
H 0.382 -1.513 0.801
C 4.207 1.404 0.734
C 1.812 1.617 0.601
C 1.667 0.226 0.670
H -0.897 1.203 0.197
H 4.965 -0.598 0.891
H -4.043 -2.258 -0.776
H 2.723 -1.633 0.839
C 5.505 2.011 0.764
H -1.049 -0.469 -2.201
C -4.192 -1.186 -0.922
C 3.065 2.203 0.631
H 3.169 3.277 0.579
N 6.554 2.504 0.788
C 2.820 -0.557 0.780
C -2.850 -0.468 -0.970
C 0.361 -0.441 0.631
H -1.921 -1.676 0.538
C -1.997 -0.998 -2.116
H -2.529 -0.899 -3.061
H 0.939 2.250 0.530
O -2.983 -0.097 1.372
C -0.820 0.136 0.384
H -1.778 -2.058 -1.968
C -2.116 -0.610 0.360
H -4.813 -0.814 -0.112
H -2.508 -0.123 2.205

Vibrational wavenumbers, cm⁻¹: 15, 37, 55, 67, 89, 139, 161, 207, 214, 236, 253, 284, 316, 324, 348, 401, 406, 423, 447, 491, 525, 546, 562, 584, 657, 731, 738, 826, 844, 849, 870, 892, 936, 948, 974, 976, 989, 997, 1038, 1061, 1094, 1128, 1141, 1172, 1197, 1203, 1224, 1234, 1268, 1272, 1315, 1325, 1343, 1344, 1354, 1383, 1405, 1418, 1428, 1444, 1496, 1497, 1510, 1521, 1547, 1605, 1657, 1702, 2278, 2983, 3027, 3030, 3035, 3100, 3106, 3121, 3140, 3143, 3151, 3184, 3197, 3210, 3212, 3836
Zero-point energy: 156.4 kcal/mol
Entropy at 298.15 K (vibrations below 60 cm^-1 counted as 60): 517.8 J/(mol K)
Rotational constants (GHz): 1.999, 0.197, 0.195